## Bond dissociation enthalpy by substituent, calculated (isolated molecules, 298.15 K, ±2 kJ/mol)

substituent: molecule; product; bond dissociation enthalpy (kJ/mol)
phenyl: NCC(N)C(=O)NCc1ccccc1; NC[C](N)C(=O)NCc1ccccc1 + [H]; 349
tert-butyl: CC(C)(C)CNC(=O)C(N)CN; CC(C)(C)CNC(=O)[C](N)CN + [H]; 352
amino: NCNC(=O)C(N)CN; NCNC(=O)[C](N)CN + [H]; 352
carbamoyl: NCC(N)C(=O)NCC(N)=O; NC[C](N)C(=O)NCC(N)=O + [H]; 356
methoxycarbonyl: COC(=O)CNC(=O)C(N)CN; COC(=O)CNC(=O)[C](N)CN + [H]; 356